# Electron affinities of radicals, computed (isolated molecules, 298.15 K, from a machine-learned potential, ±0.018 eV)

radical,anion,electron affinity (eV)
CC(C)C=C[S],CC(C)C=C[S-],2.159
CC=CB([O])O,CC=CB([O-])O,3.057